Relaxed molecules, calculated positions (nm). Atoms in the order of the SMILES, hydrogens last

{"atoms": ["F", "C", "C", "C", "C", "C", "C", "C", "C", "C", "C", "C", "S", "C", "C", "C", "H", "H", "H", "H", "H", "H", "H", "H", "H", "H", "H"],
 "positions": [[0.4672, 0.0048, -0.3674], [0.3574, -0.0094, -0.2914], [0.2345, 0.026, -0.3449], [0.1214, 0.0114, -0.2662], [0.1307, -0.0379, -0.1355], [0.0126, -0.0527, -0.0518], [-0.1189, -0.0273, -0.0661], [-0.1557, -0.0767, 0.0724], [-0.2156, 0.0218, 0.1668], [-0.3091, 0.0001, 0.2642], [-0.3393, 0.1169, 0.3398], [-0.2681, 0.2253, 0.298], [-0.165, 0.1867, 0.1668], [-0.0021, -0.1058, 0.0893], [0.2562, -0.0724, -0.0854], [0.3708, -0.0584, -0.163], [0.2292, 0.0641, -0.4458], [0.0247, 0.0386, -0.3063], [-0.1794, 0.0145, -0.1454], [-0.2161, -0.1675, 0.0735], [-0.3545, -0.0965, 0.281], [-0.4106, 0.12, 0.4207], [-0.2716, 0.326, 0.3362], [0.0231, -0.211, 0.1034], [0.0451, -0.046, 0.1672], [0.2645, -0.1104, 0.0155], [0.4686, -0.0846, -0.1255]]}

Bonds of each atom but hydrogen, with their lengths:
F1: C2 0.1343
C2: F1 0.1343, C3 0.1386, C16 0.1381
C3: C2 0.1386, C4 0.1386, H17 0.1080
C4: C3 0.1386, C5 0.1400, H18 0.1082
C5: C4 0.1400, C6 0.1455, C15 0.1395
C6: C5 0.1455, C7 0.1347, C14 0.1515
C7: C6 0.1347, C8 0.1516, H19 0.1081
C8: C7 0.1516, C9 0.1490, C14 0.1572, H20 0.1091
C9: C8 0.1490, C10 0.1367, S13 0.1725
C10: C9 0.1367, C11 0.1424, H21 0.1081
C11: C10 0.1424, C12 0.1363, H22 0.1079
C12: C11 0.1363, S13 0.1713, H23 0.1078
S13: C9 0.1725, C12 0.1713
C14: C6 0.1515, C8 0.1572, H24 0.1091, H25 0.1090
C15: C5 0.1395, C16 0.1391, H26 0.1081
C16: C2 0.1381, C15 0.1391, H27 0.1080

Double bond: C6=C7
Aromatic bonds: C2:C3, C2:C16, C3:C4, C4:C5, C5:C15, C9:C10, C9:S13, C10:C11, C11:C12, C12:S13, C15:C16

SMILES: Fc1ccc(C2=C[C@H](c3cccs3)C2)cc1


{"atoms": ["C", "C", "C", "O", "C", "O", "O", "C", "O", "C", "H", "H", "H", "H", "H", "H", "H", "H", "H", "H"],
 "positions": [[0.0118, -0.3394, -0.2701], [0.0469, -0.218, -0.2285], [0.0652, -0.184, -0.0848], [-0.0192, -0.0706, -0.0564], [-0.0065, -0.0239, 0.0676], [0.0659, -0.0683, 0.1526], [-0.0902, 0.0798, 0.0808], [-0.0792, 0.1506, 0.2048], [0.0212, 0.2447, 0.2011], [-0.0075, 0.3526, 0.1134], [-0.0083, -0.419, -0.1997], [0.0027, -0.3624, -0.3752], [0.066, -0.1388, -0.2997], [0.0373, -0.267, -0.02], [0.1682, -0.1562, -0.0626], [-0.0556, 0.0808, 0.2844], [-0.1774, 0.1964, 0.2174], [-0.1018, 0.4006, 0.1411], [-0.0136, 0.3187, 0.01], [0.0738, 0.4237, 0.1237]]}

Bonds of each atom but hydrogen, with their lengths:
C1: C2 0.1330, H11 0.1081, H12 0.1080
C2: C1 0.1330, C3 0.1488, H13 0.1082
C3: C2 0.1488, O4 0.1442, H14 0.1089, H15 0.1090
O4: C3 0.1442, C5 0.1331
C5: O4 0.1331, O6 0.1202, O7 0.1339
O6: C5 0.1202
O7: C5 0.1339, C8 0.1432
C8: O7 0.1432, O9 0.1377, H16 0.1085, H17 0.1091
O9: C8 0.1377, C10 0.1420
C10: O9 0.1420, H18 0.1094, H19 0.1090, H20 0.1085

Double bonds: C1=C2, C5=O6

SMILES: C=CCOC(=O)OCOC


{"atoms": ["C", "C", "C", "C", "C", "C", "C", "C", "N", "N", "O", "H", "H", "H", "H", "H", "H", "H", "H", "H", "H", "H", "H", "H", "H"],
 "positions": [[-0.0554, 0.1354, -0.1068], [-0.0637, 0.078, 0.0345], [0.0314, 0.1551, 0.1256], [-0.2066, 0.0932, 0.086], [-0.0311, -0.073, 0.0359], [0.1021, -0.1124, -0.0206], [0.1165, -0.144, -0.1677], [0.0245, -0.2504, -0.2086], [-0.0499, -0.3333, -0.2394], [0.2106, -0.1289, 0.0454], [0.1944, -0.1016, 0.1816], [0.0475, 0.1385, -0.1427], [-0.0928, 0.2379, -0.1074], [-0.1155, 0.0775, -0.1772], [0.0059, 0.2611, 0.1245], [0.0249, 0.1191, 0.2281], [0.1349, 0.1445, 0.0931], [-0.2775, 0.0425, 0.0203], [-0.2166, 0.0506, 0.1859], [-0.2343, 0.1984, 0.091], [-0.0364, -0.1086, 0.1388], [-0.1082, -0.1252, -0.0212], [0.2189, -0.1754, -0.1871], [0.095, -0.0563, -0.2286], [0.2811, -0.1229, 0.2166]]}

Bonds of each atom but hydrogen, with their lengths:
C1: C2 0.1527, H12 0.1090, H13 0.1091, H14 0.1092
C2: C1 0.1527, C3 0.1526, C4 0.1527, C5 0.1545
C3: C2 0.1526, H15 0.1090, H16 0.1088, H17 0.1090
C4: C2 0.1527, H18 0.1092, H19 0.1091, H20 0.1089
C5: C2 0.1545, C6 0.1500, H21 0.1090, H22 0.1092
C6: C5 0.1500, C7 0.1511, N10 0.1281
C7: C6 0.1511, C8 0.1465, H23 0.1088, H24 0.1089
C8: C7 0.1465, N9 0.1156
N9: C8 0.1156
N10: C6 0.1281, O11 0.1399
O11: N10 0.1399, H25 0.0959

Double bond: C6=N10
Triple bond: C8#N9

SMILES: CC(C)(C)C/C(CC#N)=N\O


{"atoms": ["N", "C", "C", "C", "C", "C", "C", "C", "C", "C", "H", "H", "H", "H", "H", "H", "H", "H", "H"],
 "positions": [[-0.1014, -0.2334, -0.2344], [-0.0573, -0.148, -0.1327], [-0.1458, -0.1023, -0.0349], [-0.1031, -0.0126, 0.0621], [0.028, 0.0345, 0.0648], [0.0737, 0.1298, 0.1707], [0.1287, 0.2653, 0.1347], [0.0099, 0.2654, 0.186], [0.1156, -0.0115, -0.0334], [0.0741, -0.1013, -0.131], [-0.0282, -0.2895, -0.275], [-0.1802, -0.2904, -0.2085], [-0.2484, -0.1369, -0.0356], [-0.1734, 0.0217, 0.1369], [0.1124, 0.0818, 0.2603], [0.2117, 0.319, 0.0929], [-0.0775, 0.319, 0.2179], [0.2179, 0.0237, -0.0338], [0.1438, -0.1349, -0.2067]]}

Bonds of each atom but hydrogen, with their lengths:
N1: C2 0.1399, H11 0.1008, H12 0.1006
C2: N1 0.1399, C3 0.1396, C10 0.1395
C3: C2 0.1396, C4 0.1388, H13 0.1083
C4: C3 0.1388, C5 0.1393, H14 0.1082
C5: C4 0.1393, C6 0.1496, C9 0.1394
C6: C5 0.1496, C7 0.1506, C8 0.1506, H15 0.1088
C7: C6 0.1506, C8 0.1294, H16 0.1073
C8: C6 0.1506, C7 0.1294, H17 0.1074
C9: C5 0.1394, C10 0.1390, H18 0.1082
C10: C2 0.1395, C9 0.1390, H19 0.1082

Double bond: C7=C8
Aromatic bonds: C2:C3, C2:C10, C3:C4, C4:C5, C5:C9, C9:C10

SMILES: Nc1ccc(C2C=C2)cc1


{"atoms": ["C", "C", "C", "C", "C", "C", "O", "C", "C", "C", "Br", "H", "H", "H", "H", "H", "H", "H", "H", "H", "H", "H"],
 "positions": [[-0.064, -0.3163, 0.2186], [-0.0139, -0.2078, 0.202], [0.0447, -0.0761, 0.1791], [0.0247, -0.0275, 0.0354], [0.0875, -0.1211, -0.064], [0.1975, -0.0935, -0.1337], [0.081, 0.1024, 0.031], [0.0285, 0.1817, -0.0747], [-0.1088, 0.231, -0.0415], [-0.2215, 0.203, -0.1061], [-0.2317, 0.0927, -0.2589], [-0.1072, -0.4119, 0.2345], [0.1517, -0.0785, 0.1997], [-0.0006, -0.0033, 0.2464], [-0.0831, -0.0219, 0.0157], [0.0384, -0.217, -0.075], [0.2478, 0.0016, -0.123], [0.2394, -0.1655, -0.2023], [0.0967, 0.2661, -0.0846], [0.0282, 0.1261, -0.1685], [-0.1175, 0.2944, 0.046], [-0.3179, 0.2413, -0.0765]]}

Bonds of each atom but hydrogen, with their lengths:
C1: C2 0.1207, H12 0.1061
C2: C1 0.1207, C3 0.1460
C3: C2 0.1460, C4 0.1530, H13 0.1090, H14 0.1090
C4: C3 0.1530, C5 0.1503, O7 0.1416, H15 0.1097
C5: C4 0.1503, C6 0.1331, H16 0.1083
C6: C5 0.1331, H17 0.1081, H18 0.1079
O7: C4 0.1416, C8 0.1422
C8: O7 0.1422, C9 0.1496, H19 0.1090, H20 0.1090
C9: C8 0.1496, C10 0.1329, H21 0.1084
C10: C9 0.1329, Br11 0.1887, H22 0.1079
Br11: C10 0.1887

Double bonds: C5=C6, C9=C10
Triple bond: C1#C2

SMILES: C#CC[C@H](C=C)OC/C=C\Br


{"atoms": ["N", "C", "N", "C", "O", "C", "C", "C", "O", "H", "H", "H", "H", "H", "H", "H", "H", "H", "H"],
 "positions": [[-0.2772, -0.1144, -0.2562], [-0.2108, -0.0527, -0.1578], [-0.1106, -0.1081, -0.0988], [-0.0568, -0.0319, 0.0059], [-0.1161, 0.0584, 0.0626], [0.0816, -0.0768, 0.045], [0.1431, 0.0014, 0.1601], [0.2062, 0.1329, 0.1176], [0.1193, 0.2156, 0.0427], [-0.3514, -0.0683, -0.3051], [-0.2483, -0.206, -0.2848], [-0.2462, 0.0468, -0.1313], [0.1438, -0.0721, -0.0447], [0.0729, -0.183, 0.0691], [0.0663, 0.0203, 0.2354], [0.2205, -0.0589, 0.2079], [0.2421, 0.1859, 0.2065], [0.2927, 0.1135, 0.054], [0.0292, 0.1973, 0.0717]]}

Bonds of each atom but hydrogen, with their lengths:
N1: C2 0.1338, H10 0.1001, H11 0.1002
C2: N1 0.1338, N3 0.1288, H12 0.1089
N3: C2 0.1288, C4 0.1402
C4: N3 0.1402, O5 0.1220, C6 0.1507
O5: C4 0.1220
C6: C4 0.1507, C7 0.1521, H13 0.1093, H14 0.1092
C7: C6 0.1521, C8 0.1519, H15 0.1092, H16 0.1091
C8: C7 0.1519, O9 0.1414, H17 0.1095, H18 0.1091
O9: C8 0.1414, H19 0.0964

Double bonds: C2=N3, C4=O5

SMILES: N/C=N/C(=O)CCCO